# Calculated reaction enthalpies from bond strengths (gas phase, 298.15 K, bond dissociation enthalpies in kcal/mol, ±0.5 kcal/mol)

O=[N+]([O-])Cc1nnns1 + C (methane) → Cc1nnns1 + C[N+](=O)[O-] (nitromethane)
Broken: C-C in O=[N+]([O-])Cc1nnns1 103.3, C-H in C (methane) 104.7
Formed: C-C in Cc1nnns1 109.4, C-H in C[N+](=O)[O-] (nitromethane) 101.0
ΔH = 208.0 - 210.4 = -2.4 kcal/mol

COCOCF + F (hydrogen fluoride) → CF (fluoromethane) + OCOCF
Broken: C-O in COCOCF 83.1, F-H in F (hydrogen fluoride) 136.3
Formed: C-F in CF (fluoromethane) 110.3, O-H in OCOCF 105.1
ΔH = 219.4 - 215.4 = 4.0 kcal/mol